# Isomers of C14H17NO2, computed (gas phase, 298.15 K, ±0.3 kcal/mol)

{"isomer": "O=[N+]([O-])c1ccc([C@@H]2CC[C@H]2C2CCC2)cc1", "delta_h_relative_to_the_lowest_isomer_listed_kcal_per_mol": 0.0}
{"isomer": "O=[N+]([O-])c1ccc([C@@H]2CC[C@@H]2C2CCC2)cc1", "delta_h_relative_to_the_lowest_isomer_listed_kcal_per_mol": 1.0}